Computed geometry (gas phase, Å, at the energy minimum)

**N[C@@H]1CC[C@@H](S(N)(=O)=O)[C@@H]1C(=O)O, C6H12N2O4S**

Rotational constants (GHz): 1.083, 0.634, 0.460

25
C6H12N2O4S
C 0.412 0.258 -0.919
H 2.542 -0.129 -1.059
C 1.665 -0.550 -0.559
H 2.019 0.641 1.199
H 0.076 -1.689 1.481
S -1.432 1.410 0.717
H -1.665 1.034 -1.906
O -2.188 1.855 -0.426
H 2.207 -2.512 -0.512
O 0.553 -0.576 -3.158
C -0.096 0.013 -2.332
N -2.503 0.897 1.843
C 0.273 -0.625 1.391
C -0.580 -0.067 0.232
O -0.508 2.292 1.356
H 0.039 -0.151 2.341
H 1.396 -2.082 -1.865
H -2.354 1.350 2.733
H 0.677 1.320 -0.865
H -1.356 -0.762 -0.083
O -1.295 0.512 -2.641
C 1.718 -0.378 0.953
H 2.420 -1.066 1.424
N 1.436 -1.958 -0.862
H -3.456 0.965 1.516

**N[C@@H]1CC[C@H](SB(O)O)C1, C5H12BNO2S**

Rotational constants (GHz): 1.898, 0.823, 0.682

22
C5H12BNO2S
H 0.454 -1.458 -0.722
C -0.997 0.907 -0.004
H 0.502 2.402 -0.517
N 1.808 -0.592 0.127
O -2.029 -2.230 -2.595
B -1.305 -1.472 -1.716
C 0.529 0.603 1.824
H 2.245 1.405 0.738
C -0.806 0.094 1.285
H 2.452 -0.516 -0.651
H 0.404 1.586 2.282
H -1.634 0.237 1.975
C 0.424 1.317 -0.475
H -0.743 -0.970 1.062
H -2.869 -1.838 -2.834
H 2.301 -1.075 0.868
H 0.979 -0.056 2.567
C 1.390 0.746 0.570
S -2.068 0.141 -1.253
H -1.549 1.814 0.241
O -0.134 -1.982 -1.304
H 0.649 0.936 -1.470